Reaction thermochemistry, calculated (gas phase, 298.15 K, ±1 kcal/mol):

reaction: reaction enthalpy (kcal/mol) | Gibbs energy of reaction (kcal/mol)
CN(C)c1cccc(OCc2ccccc2)c1 + ClCl (chlorine) = CN(C)c1cccc(OC(Cl)c2ccccc2)c1 + Cl (hydrogen chloride): -31.0 | -30.8
CN(C)c1cccc(OCc2ccccc2)c1 + ClCl (chlorine) = CN(C)c1cc(Cl)cc(OCc2ccccc2)c1 + Cl (hydrogen chloride): -30.1 | -29.5
CN(C)c1cccc(OCc2ccccc2)c1 + O[N+](=O)[O-] (nitric acid) = CN(C)c1ccc([N+](=O)[O-])c(OCc2ccccc2)c1 + O (water): -27.4 | -26.3
CN(C)c1cccc(OCc2ccccc2)c1 + O[N+](=O)[O-] (nitric acid) = CN(C)c1cc(OCc2ccccc2)ccc1[N+](=O)[O-] + O (water): -24.8 | -22.7